Deprotonation enthalpies, calculated (gas phase, 298.15 K, ±0.5 kcal/mol)

**CC1CCCC(N)C1**

ion formed	atom	deprotonation enthalpy (kcal/mol)
CC1CCCC([NH-])C1	N	394.4

**NCC1CC(N)CCC1=O**

ion formed	atom	deprotonation enthalpy (kcal/mol)
NC[C-]1CC(N)CCC1=O	C	361.5
NCC1CC(N)C[CH-]C1=O	C	362.5
[NH-]C1CCC(=O)C(CN)C1	N	384.3
[NH-]CC1CC(N)CCC1=O	N	385.4

**NC(=O)c1cocc1C=O**

ion formed	atom	deprotonation enthalpy (kcal/mol)
[NH-]C(=O)c1cocc1C=O	N	350.6